Computed positions (Å) and forces (meV/Å, ±9), distorted molecules. Atoms in the order of the SMILES, hydrogens last

N#C[C@H]1C=N1:

Energy above the relaxed shape: 2436 meV

Positions:
N1 -2.186 1.294 -0.010
C2 -1.270 0.619 -0.180
C3 -0.147 -0.184 -0.391
C4 1.149 -0.088 0.544
N5 0.291 -1.371 0.666
H6 -0.012 -0.379 -1.477
H7 2.046 0.507 1.161

Forces:
N1 -698 509 62
C2 -619 256 783
C3 4207 -1340 840
C4 -4188 -4729 707
N5 3747 7328 -1403
H6 259 -185 953
H7 -2708 -1837 -1942

COc1ccc(/C=C\C=C=O)cc1:

Energy above the relaxed shape: 1130 meV

Positions:
C1 -3.825 -1.718 -0.648
O2 -3.210 -0.668 0.089
C3 -1.909 -0.373 -0.197
C4 -1.164 -1.203 -0.951
C5 0.149 -0.748 -1.197
C6 0.714 0.231 -0.563
C7 2.143 0.602 -0.791
C8 3.083 1.043 0.136
C9 2.845 1.111 1.589
C10 3.818 1.535 2.428
O11 4.584 2.004 3.119
C12 -0.102 1.030 0.310
C13 -1.424 0.715 0.412
H14 -3.769 -1.610 -1.688
H15 -4.888 -1.685 -0.229
H16 -3.373 -2.640 -0.323
H17 -1.567 -1.981 -1.582
H18 0.767 -1.369 -1.879
H19 2.560 0.514 -1.826
H20 4.091 1.132 -0.155
H21 1.891 0.871 2.034
H22 0.332 1.912 0.762
H23 -1.989 1.236 1.047

Forces:
C1 -1520 246 3242
O2 -411 592 -319
C3 -2898 -2565 -110
C4 1572 512 -1889
C5 -982 -5203 -2754
C6 2438 4829 2711
C7 1652 568 224
C8 -2674 -1531 62
C9 1128 571 205
C10 -3349 -1137 -2705
O11 2125 868 1797
C12 1141 -349 -1117
C13 3065 596 -38
H14 -30 363 -1510
H15 1350 -233 -1080
H16 87 -616 -173
H17 4 -166 376
H18 -439 523 381
H19 -658 -67 943
H20 902 396 -574
H21 90 -96 73
H22 -176 -86 133
H23 -2417 1984 2120

NCCNC(=O)COC(F)(F)F:

Energy above the relaxed shape: 269 meV

Positions:
N1 -1.245 0.915 2.359
C2 -1.271 1.976 1.342
C3 -1.563 1.330 0.031
N4 -0.592 0.324 -0.271
C5 -0.075 0.133 -1.536
O6 -0.397 0.742 -2.517
C7 0.961 -0.956 -1.649
O8 1.127 -1.637 -0.405
C9 2.274 -2.397 -0.380
F10 2.295 -3.093 0.793
F11 2.292 -3.341 -1.313
F12 3.391 -1.722 -0.485
H13 -0.823 1.283 3.237
H14 -2.181 0.611 2.562
H15 -2.032 2.769 1.564
H16 -0.270 2.458 1.313
H17 -2.569 0.904 0.019
H18 -1.524 2.086 -0.791
H19 -0.227 -0.252 0.493
H20 0.639 -1.645 -2.447
H21 1.896 -0.462 -1.993

Forces:
N1 1060 794 924
C2 25 600 894
C3 -256 879 -1499
N4 1204 -918 -695
C5 -514 -450 2385
O6 -341 776 -1104
C7 399 222 -883
O8 1646 -704 -142
C9 -1247 -1477 1545
F10 -137 1219 -741
F11 -190 176 -699
F12 182 629 14
H13 -652 -544 -946
H14 -260 -58 189
H15 575 -506 -275
H16 -616 -308 21
H17 -65 7 99
H18 -97 -577 563
H19 -370 460 -467
H20 101 168 434
H21 -446 -386 384

CC#C/C=C\c1ccc(F)cc1:

Energy above the relaxed shape: 396 meV

Positions:
C1 3.471 -2.177 0.322
C2 2.789 -1.001 -0.176
C3 2.232 0.033 -0.589
C4 1.626 1.194 -1.091
C5 0.366 1.621 -0.960
C6 -0.798 0.942 -0.319
C7 -0.789 -0.324 0.227
C8 -1.872 -0.872 0.808
C9 -3.083 -0.132 0.887
F10 -4.158 -0.651 1.432
C11 -3.154 1.105 0.332
C12 -2.019 1.707 -0.269
H13 2.721 -2.923 0.665
H14 4.120 -1.929 1.154
H15 4.006 -2.617 -0.496
H16 2.326 1.909 -1.561
H17 0.086 2.586 -1.406
H18 0.130 -0.942 0.176
H19 -1.874 -1.864 1.222
H20 -4.083 1.693 0.365
H21 -1.984 2.670 -0.735

Forces:
C1 -1102 -496 365
C2 -1475 3033 -1009
C3 1361 -3193 1196
C4 966 1311 -376
C5 -1654 -235 195
C6 -648 2399 -694
C7 2292 -944 -419
C8 -2780 -128 1032
C9 2064 -572 -699
F10 -747 -595 558
C11 -78 2624 -861
C12 1141 -2580 569
H13 523 432 -121
H14 196 -58 -11
H15 583 -355 -222
H16 -400 -507 106
H17 398 -422 217
H18 -663 627 5
H19 144 -216 67
H20 377 -525 71
H21 -499 398 33